# Enthalpies of isomers of C5H11NO2S, calculated (isolated molecules, 298.15 K, ±0.19 kcal/mol)

isomer: ΔH relative to the lowest isomer listed (kcal/mol)
CN(C)/C=C\S(C)(=O)=O: 6.8
CN(C)/C=C/S(C)(=O)=O: 0.0